Conformers, calculated (isolated molecules, atoms numbered as in the SMILES, hydrogens last, ±0.1 kcal/mol)

C=NOC(=O)Cc1ccc([N+](=O)[O-])cc1

conformer: shape | energy above the lowest (kcal/mol)
1: C1-N2-O3-C4 176°; N2-O3-C4-O5 179°; O3-C4-C6-C7 -78°; C4-C6-C7-C8 -59°; C9-C10-N11-O12 -1° | 0.00
2: C1-N2-O3-C4 180°; N2-O3-C4-O5 2°; O3-C4-C6-C7 95°; C4-C6-C7-C8 -109°; C9-C10-N11-O12 -180° | 0.24
3: C1-N2-O3-C4 -172°; N2-O3-C4-O5 0°; O3-C4-C6-C7 -81°; C4-C6-C7-C8 107°; C9-C10-N11-O12 180° | 0.29
4: C1-N2-O3-C4 -180°; N2-O3-C4-O5 180°; O3-C4-C6-C7 -180°; C4-C6-C7-C8 -89°; C9-C10-N11-O12 0° | 0.39
5: C1-N2-O3-C4 177°; N2-O3-C4-O5 -2°; O3-C4-C6-C7 134°; C4-C6-C7-C8 -113°; C9-C10-N11-O12 -180° | 0.47

C=NOC(=O)Cc1ccco1

1: C1-N2-O3-C4 -175°; N2-O3-C4-O5 1°; O3-C4-C6-C7 -35°; C4-C6-C7-C8 116° | 0.00
2: C1-N2-O3-C4 -177°; N2-O3-C4-O5 0°; O3-C4-C6-C7 -47°; C4-C6-C7-C8 119° | 0.02
3: C1-N2-O3-C4 -179°; N2-O3-C4-O5 -3°; O3-C4-C6-C7 -69°; C4-C6-C7-C8 -90° | 0.20
4: C1-N2-O3-C4 178°; N2-O3-C4-O5 -3°; O3-C4-C6-C7 -64°; C4-C6-C7-C8 -86° | 0.22
5: C1-N2-O3-C4 -177°; N2-O3-C4-O5 -175°; O3-C4-C6-C7 75°; C4-C6-C7-C8 -108° | 0.41